Computed reaction energies (isolated molecules, 298.15 K, machine-learned potential, ±3 kJ/mol)

reaction,type,reaction enthalpy (kJ/mol),Gibbs energy of reaction (kJ/mol)
CC + Cc1nc(Cl)co1 = CCc1nc(Cl)co1 + C,reverse of the exchange of groups with methane,-9.4,-5.2
CCc1nc(Cl)c([N+](=O)[O-])o1 + O = CCc1nc(Cl)co1 + O[N+](=O)[O-],reverse of the nitration of the aromatic ring with nitric acid,88.6,83.3
ClCCc1nc(Cl)co1 + Cl = CCc1nc(Cl)co1 + ClCl,reverse of the chlorination of a saturated carbon,115.7,114.7
CCc1nc(Cl)c(Cl)o1 + Cl = CCc1nc(Cl)co1 + ClCl,reverse of the chlorination of the aromatic ring,104.6,102.8
CC(Cl)c1nc(Cl)co1 + Cl = CCc1nc(Cl)co1 + ClCl,reverse of the chlorination of a saturated carbon,114.3,110.9
CC + Cc1nc(F)co1 = CCc1nc(F)co1 + C,reverse of the exchange of groups with methane,-9.3,-5.0
CC(Cl)c1nc(F)co1 + Cl = CCc1nc(F)co1 + ClCl,reverse of the chlorination of a saturated carbon,114.3,111.0
CCc1nc(F)c([N+](=O)[O-])o1 + O = CCc1nc(F)co1 + O[N+](=O)[O-],reverse of the nitration of the aromatic ring with nitric acid,90.0,84.9
CCc1nc(F)c(Cl)o1 + Cl = CCc1nc(F)co1 + ClCl,reverse of the chlorination of the aromatic ring,100.7,99.1
Fc1coc(CCCl)n1 + Cl = CCc1nc(F)co1 + ClCl,reverse of the chlorination of a saturated carbon,115.5,114.3
CCc1nc(N)c([N+](=O)[O-])o1 + O = CCc1nc(N)co1 + O[N+](=O)[O-],reverse of the nitration of the aromatic ring with nitric acid,132.5,125.7
CC(Cl)c1nc(N)co1 + Cl = CCc1nc(N)co1 + ClCl,reverse of the chlorination of a saturated carbon,117.2,113.9
CCc1nc(N)c(Cl)o1 + Cl = CCc1nc(N)co1 + ClCl,reverse of the chlorination of the aromatic ring,110.1,108.5
Nc1coc(CCCl)n1 + Cl = CCc1nc(N)co1 + ClCl,reverse of the chlorination of a saturated carbon,116.4,113.8
CC + Cc1nc(N)co1 = CCc1nc(N)co1 + C,reverse of the exchange of groups with methane,-9.2,-4.9